# Computed reaction enthalpies from bond strengths (gas phase, 298.15 K, bond dissociation enthalpies in kcal/mol, ±0.6 kcal/mol)

CCc1cccc(C(=O)OCOC)c1 + O → COCOO + CCc1cccc(C=O)c1
Broken: O-C in CCc1cccc(C(=O)OCOC)c1 97.0, O-H in O 118.6
Formed: O-O in COCOO 43.6, C-H in CCc1cccc(C=O)c1 90.8
ΔH = 215.6 - 134.4 = 81.2 kcal/mol

CN(C)COC(=O)c1cccc(C(C)(C)C)c1 + OO → CN(C)COO + CC(C)(C)c1cccc(C(=O)O)c1
Broken: O-C in CN(C)COC(=O)c1cccc(C(C)(C)C)c1 100.3, O-O in OO 50.1
Formed: O-O in CN(C)COO 44.6, C-O in CC(C)(C)c1cccc(C(=O)O)c1 109.6
ΔH = 150.4 - 154.2 = -3.8 kcal/mol

CN(C)COC(=O)c1cccc(C=O)c1 + C → COC(=O)c1cccc(C=O)c1 + CN(C)C
Broken: O-C in CN(C)COC(=O)c1cccc(C=O)c1 86.7, C-H in C 104.7
Formed: O-C in COC(=O)c1cccc(C=O)c1 88.5, C-H in CN(C)C 92.4
ΔH = 191.4 - 180.9 = 10.5 kcal/mol

CN(C)COC(=O)c1cccc(CN)c1 + Cl → CN(C)COC(=O)c1cccc(CCl)c1 + N
Broken: C-N in CN(C)COC(=O)c1cccc(CN)c1 73.8, Cl-H in Cl 103.0
Formed: C-Cl in CN(C)COC(=O)c1cccc(CCl)c1 71.6, N-H in N 107.2
ΔH = 176.8 - 178.8 = -2.0 kcal/mol

CN(C)COC(=O)c1cccc(CO)c1 + O → O=C(OCO)c1cccc(CO)c1 + CNC
Broken: C-N in CN(C)COC(=O)c1cccc(CO)c1 83.8, O-H in O 118.6
Formed: C-O in O=C(OCO)c1cccc(CO)c1 100.5, N-H in CNC 93.8
ΔH = 202.4 - 194.3 = 8.1 kcal/mol